Bonds broken and formed (calculated, isolated molecules, 298.15 K, bond dissociation enthalpies in kJ/mol, from a machine-learned potential, ±2 kJ/mol):

CC(=O)OCC=CCOC(C)=O + water (O) -> CC(=O)OCC=CCOO + acetaldehyde (CC=O)
Broken: O-C in CC(=O)OCC=CCOC(C)=O 419.2, O-H in water (O) 496.4
Formed: O-O in CC(=O)OCC=CCOO 190.6, C-H in acetaldehyde (CC=O) 372.9
ΔH = 915.6 - 563.5 = 352.1 kJ/mol

O=[N+]([O-])OCCCCBr + methane (C) -> CCCCBr + methyl nitrate (CO[N+](=O)[O-])
Broken: C-C in O=[N+]([O-])OCCCCBr 378.9, C-H in methane (C) 438.0
Formed: C-C in CCCCBr 375.5, C-H in methyl nitrate (CO[N+](=O)[O-]) 419.3
ΔH = 816.9 - 794.8 = 22.1 kJ/mol

NC(=O)c1cnc(CO)nc1 + hydrogen bromide (Br) -> OCBr + NC(=O)c1cncnc1
Broken: C-C in NC(=O)c1cnc(CO)nc1 421.0, Br-H in hydrogen bromide (Br) 364.7
Formed: C-Br in OCBr 287.5, C-H in NC(=O)c1cncnc1 457.4
ΔH = 785.7 - 744.9 = 40.8 kJ/mol